Geometry, computed (isolated molecules, Å, at the energy minimum):

17
C4H10N2O
H 0.71 -2.21 0.09
H 2.00 -0.18 -1.79
H -0.95 -1.76 -0.35
C 1.79 0.11 -0.76
H -1.66 0.82 2.10
H -1.68 0.93 -0.82
H -2.74 1.76 0.14
H 2.48 -0.44 -0.10
C -1.22 0.86 1.11
C 0.10 -1.59 -0.58
H 0.61 -0.26 1.67
H 1.97 1.18 -0.65
H 0.29 -1.91 -1.60
N -2.16 0.93 0.07
O -0.01 1.66 1.05
N 0.39 -0.17 -0.46
C 0.08 0.26 0.87
SMILES: CN(C)[C@H]1O[C@H]1N